# Computed vibrations of NS(=O)(=O)c1cccc(CNC2CCCCC2)c1, C13H20N2O2S (gas phase, harmonic)

Frequencies (harmonic, cm-1): 16, 24, 36, 40, 104, 118, 151, 154, 184, 220, 235, 255, 293, 298, 320, 350, 381, 418, 432, 438, 455, 463, 480, 514, 539, 548, 578, 612, 631, 699, 706, 780, 797, 803, 807, 861, 872, 902, 907, 912, 930, 945, 947, 968, 1001, 1015, 1023, 1054, 1061, 1081, 1092, 1102, 1108, 1115, 1135, 1170, 1178, 1183, 1190, 1214, 1241, 1270, 1288, 1292, 1296, 1310, 1337, 1342, 1345, 1369, 1376, 1388, 1389, 1402, 1408, 1419, 1464, 1483, 1486, 1492, 1492, 1498, 1506, 1511, 1514, 1589, 1629, 1649, 2902, 2961, 3016, 3017, 3020, 3025, 3029, 3054, 3064, 3076, 3079, 3081, 3085, 3170, 3198, 3211, 3220, 3537, 3538, 3652
Zero-point energy: 8.838 eV
Entropy at 298.15 K (vibrations below 60 cm^-1 counted as 60): 553.9 J/(mol K)
Rotational constants (GHz): 0.607, 0.209, 0.185